Computed vibrations of CC(=O)[SiH2]OCCCl, C4H9ClO2Si (isolated molecules, harmonic)

Harmonic vibrations (cm^-1): 32, 50, 62, 102, 108, 132, 191, 270, 304, 339, 355, 440, 608, 632, 747, 767, 797, 835, 877, 955, 961, 1003, 1069, 1087, 1137, 1183, 1237, 1288, 1328, 1383, 1421, 1466, 1476, 1499, 1522, 1699, 2229, 2280, 3030, 3037, 3100, 3102, 3106, 3146, 3180
Zero-point energy: 332.4 kJ/mol
Entropy at 298.15 K (vibrations below 60 cm^-1 counted as 60): 440.0 J/(mol K)
Rotational constants (GHz): 2.695, 0.634, 0.536